Computed forces (±0.009 eV/Å), one bond to hydrogen stretched or pressed. Atoms in the order of the SMILES, hydrogens last

molecule	bond	relaxed length (Å)	length (Å)	force on H, away from its neighbour (eV/Å)	energy above the relaxed shape (eV)
FC(F)(F)[C@@H]1C[C@@H]1S	S8–H13	1.338	1.472	-2.472	0.186
COCSSCO	O7–H15	0.970	0.892	4.790	0.168
CP(C)CC(=O)/N=C/C1CC1	C3–H16	1.090	1.200	-2.651	0.161
CC(=O)/C=C\CC(=O)O	C6–H16	1.085	1.302	-4.036	0.535
O=C(Cc1ccco1)C[C@@H](O)[C@H]1CO1	C3–H15	1.089	1.308	-3.949	0.530
C#CC[C@@H]1CCC=C1c1ccc(C#N)cc1	C16–H29	1.079	1.188	-2.797	0.167
CN(C)[C@H]1CC[C@H](C)CC1	C10–H28	1.094	1.314	-3.811	0.516